Tautomeric equilibria (calculated, isolated molecules, 298.15 K, ±1.7 kJ/mol)

| tautomer A | tautomer B | ΔH (A to B) (kJ/mol) | ΔG (A to B) (kJ/mol) | B at equilibrium (%) |
| --- | --- | --- | --- | --- |
| COCC1C=C(O)N1 | COCC1CC(=O)N1 | -134.0 | -135.0 | >99 |
| COCC1CC(O)=N1 | COCC1CC(=O)N1 | -66.6 | -67.5 | >99 |
| O=C(O)C1CC(=CO)C1 | O=CC1CC(C(=O)O)C1 | -40.5 | -40.2 | >99 |
| OC=C1CC(=C(O)O)C1 | O=CC1CC(C(=O)O)C1 | -155.0 | -151.7 | >99 |
| O=CC1CC(=C(O)O)C1 | O=CC1CC(C(=O)O)C1 | -113.3 | -110.8 | >99 |
| CC[SiH2]OC=CO | CC[SiH2]OCC=O | -17.5 | -18.4 | >99 |
| C#CCC#CC=[N+]([O-])O | C#CCC#CC[N+](=O)[O-] | -28.8 | -29.0 | >99 |
| CSc1cc[nH]c(=O)n1 | CSc1ccnc(O)n1 | -1.9 | -1.0 | 60 |
| CSc1ccnc(=O)[nH]1 | CSc1ccnc(O)n1 | -27.0 | -25.9 | >99 |
| N=c1[nH]cccc1Br | Nc1ncccc1Br | -59.9 | -59.9 | >99 |